**Enthalpies of isomers, computed (isolated molecules, 298.15 K)**

C10H12FNO (±1 kJ/mol):

isomer: ΔH relative to the lowest isomer listed (kJ/mol)
- C=C[C@H](N/C=C/CF)c1ccco1: 0.0
- C=C[C@H](N/C=C\CF)c1ccco1: 1.9

C13H19N3OS (±3 kJ/mol):

- O=C(Nc1ccns1)N[C@H]1CCC[C@H]2CCC[C@@H]21: 0.0
- O=C(N[C@H]1CCC[C@H]2CNCC[C@@H]21)c1ccns1: 33.7
- O=C(N[C@H]1CCC[C@@H]2CCC[C@@H]2S1)n1ccnc1: 39.0
- NC[C@H]1CC[C@@H]2CCN(C(=O)c3cnsc3)[C@H]2C1: 56.5
- COc1ccn(C#CCCCN2CCCSC2)n1: 411.0